**Bond dissociation enthalpies, calculated (gas phase, 298.15 K, ±2 kJ/mol)**

FC(F)(F)c1ccc(-c2ccccc2)cn1

bond: radicals formed | bond dissociation enthalpy (kJ/mol)
C-F: [F] + F[C](F)c1ccc(-c2ccccc2)cn1 | 496
C-C: F[C](F)F + [c]1ccc(-c2ccccc2)cn1 | 439
C-C: FC(F)(F)c1cc[c]cn1 + [c]1ccccc1 | 499
C-H: FC(F)(F)c1[c]cc(-c2ccccc2)cn1 + [H] | 478
C-H: FC(F)(F)c1c[c]c(-c2ccccc2)cn1 + [H] | 472
C-H: FC(F)(F)c1ccc(-c2[c]cccc2)cn1 + [H] | 472
C-H: FC(F)(F)c1ccc(-c2c[c]ccc2)cn1 + [H] | 472
C-H: FC(F)(F)c1ccc(-c2cc[c]cc2)cn1 + [H] | 474
C-H: FC(F)(F)c1ccc(-c2ccccc2)[c]n1 + [H] | 450

c1ccc(-c2cc3cccc(C4CC4)c3[nH]2)cc1

C-C: [c]1ccccc1 + [c]1cc2cccc(C3CC3)c2[nH]1 | 528
C-C: [c]1cccc2cc(-c3ccccc3)[nH]c12 + [CH]1CC1 | 477
C-H: [c]1ccc(-c2cc3cccc(C4CC4)c3[nH]2)cc1 + [H] | 473
C-H: [c]1cccc(-c2cc3cccc(C4CC4)c3[nH]2)c1 + [H] | 471
C-H: [c]1ccccc1-c1cc2cccc(C3CC3)c2[nH]1 + [H] | 467
C-H: [c]1c(-c2ccccc2)[nH]c2c(C3CC3)cccc12 + [H] | 499
C-H: [c]1ccc(C2CC2)c2[nH]c(-c3ccccc3)cc12 + [H] | 474
C-H: [c]1cc(C2CC2)c2[nH]c(-c3ccccc3)cc2c1 + [H] | 472
C-H: [c]1ccc2cc(-c3ccccc3)[nH]c2c1C1CC1 + [H] | 474
C-H: c1ccc(-c2cc3cccc([C]4CC4)c3[nH]2)cc1 + [H] | 402
C-H: [CH]1CC1c1cccc2cc(-c3ccccc3)[nH]c12 + [H] | 456
N-H: C1=C(c2ccccc2)[N]c2c1cccc2C1CC1 + [H] | 374

CCn1ncc2ccc(C(F)(F)F)cc21

C-C: [CH3] + [CH2]n1ncc2ccc(C(F)(F)F)cc21 | 351
C-N: [CH2]C + FC(F)(F)c1ccc2c(c1)[N]N=C2 | 371
C-C: CCn1ncc2cc[c]cc21 + F[C](F)F | 464
C-F: CCn1ncc2ccc([C](F)F)cc21 + [F] | 498
C-H: [CH2]Cn1ncc2ccc(C(F)(F)F)cc21 + [H] | 430
C-H: C[CH]n1ncc2ccc(C(F)(F)F)cc21 + [H] | 385
C-H: CCn1n[c]c2ccc(C(F)(F)F)cc21 + [H] | 491
C-H: CCn1ncc2[c]cc(C(F)(F)F)cc21 + [H] | 476
C-H: CCn1ncc2c[c]c(C(F)(F)F)cc21 + [H] | 480
C-H: CCn1ncc2ccc(C(F)(F)F)[c]c21 + [H] | 482

CSCOC(=O)COC(C)=O

C-S: [CH3] + CC(=O)OCC(=O)OC[S] | 310
C-S: C[S] + [CH2]OC(=O)COC(C)=O | 306
C-O: [CH2]SC + CC(=O)OCC([O])=O | 349
C-O: CSC[O] + CC(=O)OC[C]=O | 410
C-C: CSCO[C]=O + [CH2]OC(C)=O | 382
C-O: [CH2]C(=O)OCSC + CC([O])=O | 349
C-O: CSCOC(=O)C[O] + C[C]=O | 428
C-C: CSCOC(=O)CO[C]=O + [CH3] | 404
C-H: [CH2]SCOC(=O)COC(C)=O + [H] | 403
C-H: CS[CH]OC(=O)COC(C)=O + [H] | 400
C-H: CSCOC(=O)[CH]OC(C)=O + [H] | 392
C-H: [CH2]C(=O)OCC(=O)OCSC + [H] | 413

CN=C(Cc1ccc(C)cc1)OC

C-N: [CH3] + COC(=[N])Cc1ccc(C)cc1 | 330
C-C: CN=[C]OC + [CH2]c1ccc(C)cc1 | 339
C-C: [CH2]C(=NC)OC + Cc1cc[c]cc1 | 401
C-C: CN=C(Cc1cc[c]cc1)OC + [CH3] | 433
C-O: CN=[C]Cc1ccc(C)cc1 + C[O] | 401
C-O: CN=C([O])Cc1ccc(C)cc1 + [CH3] | 296
C-H: [CH2]N=C(Cc1ccc(C)cc1)OC + [H] | 374
C-H: CN=C([CH]c1ccc(C)cc1)OC + [H] | 354
C-H: CN=C(Cc1[c]cc(C)cc1)OC + [H] | 473
C-H: CN=C(Cc1c[c]c(C)cc1)OC + [H] | 470
C-H: [CH2]c1ccc(CC(=NC)OC)cc1 + [H] | 378
C-H: [CH2]OC(Cc1ccc(C)cc1)=NC + [H] | 413

C1=CC=CC(Oc2ccccc2)C=C1

C-O: [CH]1C=CC=CC=C1 + [O]c1ccccc1 | 179
C-O: [O]C1C=CC=CC=C1 + [c]1ccccc1 | 432
C-H: [C]1=CC=CC(Oc2ccccc2)C=C1 + [H] | 454
C-H: [C]1=CC(Oc2ccccc2)C=CC=C1 + [H] | 452
C-H: [C]1=CC=CC=CC1Oc1ccccc1 + [H] | 469
C-H: C1=CC=C[C](Oc2ccccc2)C=C1 + [H] | 304
C-H: [c]1ccccc1OC1C=CC=CC=C1 + [H] | 472
C-H: [c]1cccc(OC2C=CC=CC=C2)c1 + [H] | 470
C-H: [c]1ccc(OC2C=CC=CC=C2)cc1 + [H] | 476

OCC1COC(Cl)C1

C-O: [OH] + [CH2]C1COC(Cl)C1 | 394
C-C: [CH2]O + ClC1C[CH]CO1 | 356
C-Cl: OCC1C[CH]OC1 + [Cl] | 349
O-H: [O]CC1COC(Cl)C1 + [H] | 441
C-H: O[CH]C1COC(Cl)C1 + [H] | 393
C-H: OC[C]1COC(Cl)C1 + [H] | 407
C-H: OCC1[CH]OC(Cl)C1 + [H] | 402
C-H: OCC1CO[C](Cl)C1 + [H] | 402
C-H: OCC1[CH]C(Cl)OC1 + [H] | 406

CC(=O)NC=NC(=O)CNC(C)=O

C-C: [CH3] + CC(=O)NCC(=O)N=CN[C]=O | 382
C-N: C[C]=O + CC(=O)NCC(=O)N=C[NH] | 402
C-N: CC([NH])=O + [CH]=NC(=O)CNC(C)=O | 455
C-N: CC(=O)NC=[N] + CC(=O)NC[C]=O | 365
C-C: CC(=O)NC=N[C]=O + [CH2]NC(C)=O | 317
C-N: [CH2]C(=O)N=CNC(C)=O + CC([NH])=O | 380
C-N: CC(=O)NC=NC(=O)C[NH] + C[C]=O | 405
C-C: CC(=O)NC=NC(=O)CN[C]=O + [CH3] | 372
C-H: [CH2]C(=O)NC=NC(=O)CNC(C)=O + [H] | 414
N-H: CC(=O)[N]C=NC(=O)CNC(C)=O + [H] | 468
C-H: CC(=O)N[C]=NC(=O)CNC(C)=O + [H] | 435
C-H: CC(=O)N[CH]C(=O)N=CNC(C)=O + [H] | 337
N-H: CC(=O)[N]CC(=O)N=CNC(C)=O + [H] | 459
C-H: [CH2]C(=O)NCC(=O)N=CNC(C)=O + [H] | 412